# Conformers, calculated (gas phase, atoms numbered as in the SMILES, hydrogens last, ±0.4 kJ/mol)

## CCC(=O)[C@H]1[C@H]2C[C@](Cl)(C#N)[C@@H]2CC[C@H]1OC(F)(F)F

conformer: shape | ΔE (kJ/mol)
1: C1-C2-C3-O4 -1°; C2-C3-C5-C6 129°; C14-C15-O16-C17 -129°; C15-O16-C17-F18 -58°; C3 on C5 axial; C7 on C6 equatorial; C8 on C12 equatorial; O16 on C15 equatorial | 0.00
2: C1-C2-C3-O4 0°; C2-C3-C5-C6 121°; C14-C15-O16-C17 -124°; C15-O16-C17-F18 61°; C3 on C5 axial; C7 on C6 equatorial; C8 on C12 equatorial; O16 on C15 equatorial | 0.22
3: C1-C2-C3-O4 110°; C2-C3-C5-C6 122°; C14-C15-O16-C17 -133°; C15-O16-C17-F18 -178°; C3 on C5 axial; C7 on C6 equatorial; C8 on C12 equatorial; O16 on C15 equatorial | 4.34

## CCC(=O)[C@H]1[C@H]2C[C@](Cl)(C#N)[C@@H]2CC[C@@H]1OC(F)(F)F

1: C1-C2-C3-O4 10°; C2-C3-C5-C6 90°; C14-C15-O16-C17 128°; C15-O16-C17-F18 177°; C3 on C5 axial; C7 on C6 equatorial; C8 on C12 equatorial; O16 on C15 axial | 0.00
2: C1-C2-C3-O4 -93°; C2-C3-C5-C6 90°; C14-C15-O16-C17 129°; C15-O16-C17-F18 58°; C3 on C5 axial; C7 on C6 equatorial; C8 on C12 equatorial; O16 on C15 axial | 3.76
3: C1-C2-C3-O4 -9°; C2-C3-C5-C6 152°; C14-C15-O16-C17 130°; C15-O16-C17-F18 57°; C3 on C5 axial; C7 on C6 equatorial; C8 on C12 equatorial; O16 on C15 axial | 4.33
4: C1-C2-C3-O4 -54°; C2-C3-C5-C6 172°; C14-C15-O16-C17 129°; C15-O16-C17-F18 177°; C3 on C5 axial; C7 on C6 equatorial; C8 on C12 equatorial; O16 on C15 axial | 7.30
5: C1-C2-C3-O4 6°; C2-C3-C5-C6 95°; C14-C15-O16-C17 150°; C15-O16-C17-F18 -58° | 8.37

## CCC(=O)[C@H]1C[C@H](C(F)(F)F)C[C@H](P(C)C)O1

1: C1-C2-C3-O4 2°; C2-C3-C5-C6 -171°; C6-C7-C8-F9 178°; C12-C13-P14-C15 -74°; C3 on C5 axial; C8 on C7 equatorial; P14 on C13 equatorial | 0.00
2: C1-C2-C3-O4 -5°; C2-C3-C5-C6 -173°; C6-C7-C8-F9 59°; C12-C13-P14-C15 170°; C3 on C5 axial; C8 on C7 equatorial; P14 on C13 equatorial | 3.82
3: C1-C2-C3-O4 -14°; C2-C3-C5-C6 52°; C6-C7-C8-F9 179°; C12-C13-P14-C15 -176°; C3 on C5 axial; C8 on C7 equatorial; P14 on C13 equatorial | 7.23
4: C1-C2-C3-O4 -5°; C2-C3-C5-C6 -171°; C6-C7-C8-F9 -62°; C12-C13-P14-C15 -52°; C3 on C5 axial; C8 on C7 equatorial; P14 on C13 equatorial | 8.00
5: C1-C2-C3-O4 -129°; C2-C3-C5-C6 55°; C6-C7-C8-F9 -61°; C12-C13-P14-C15 -177°; C3 on C5 axial; C8 on C7 equatorial; P14 on C13 equatorial | 12.31